**Tautomeric equilibria, computed (gas phase, 298.15 K, from a machine-learned potential, ±0.7 kcal/mol)**

tautomer A: tautomer B, ΔH (A to B) (kcal/mol), ΔG (A to B) (kcal/mol), B at equilibrium (%)
CC(=O)NCNC(=O)CON=O: C=C(O)NCNC(O)=CON=O, 51.7, 52.1, <1
CC(=O)NCNC(=O)CON=O: CC(=O)NCNC(O)=CON=O, 24.5, 24.4, <1
CC(=O)NCNC(=O)CON=O: C=C(O)NCN=C(O)CON=O, 42.1, 43.1, <1
CC(=O)NCNC(=O)CON=O: CC(O)=NCNC(O)=CON=O, 40.0, 40.3, <1
COC(=O)c1cccc(NC(=O)CO)c1: COC(=O)c1cccc(NC(O)C=O)c1, 16.9, 17.5, <1
COC(=O)c1cccc(NC(=O)CO)c1: COC(=O)c1cccc(NC(O)=CO)c1, 23.2, 23.7, <1
COC(=O)c1cccc(NC(=O)CO)c1: COC(=O)c1cccc(N=C(O)CO)c1, 11.4, 12.0, <1
CC(=O)Oc1ccc2nc(C#N)[nH]c2c1: C=C(O)Oc1ccc2nc(C#N)[nH]c2c1, 24.6, 25.0, <1
CC(=O)Oc1ccc2nc(C#N)[nH]c2c1: C=C(O)Oc1ccc2[nH]c(C#N)nc2c1, 24.8, 25.3, <1
CC(=O)Oc1ccc2nc(C#N)[nH]c2c1: CC(=O)Oc1ccc2[nH]c(C#N)nc2c1, 0.2, 0.2, 40